**Calculated bond strengths (isolated molecules, 298.15 K, some bonds left out, from a machine-learned potential, ±0.5 kcal/mol)**

C=CCC(C=C)OCC=CCN:

bond: radicals formed, bond dissociation enthalpy (kcal/mol)
- C-C: [CH2]C=C (allyl radical) + C=C[CH]OCC=CCN, 57.0
- C-N: [CH2]C=CCOC(C=C)CC=C + [NH2] (amino radical), 70.4
- C-O: C=CCC([O])C=C + [CH2]C=CCN, 71.6
- C-O: C=C[CH]CC=C + NCC=CC[O], 72.8
- C-H: C=CCC(C=C)OCC=C[CH]N + [H] (hydrogen atom), 77.9
- C-H: C=CCC(C=C)O[CH]C=CCN + [H] (hydrogen atom), 80.7
- C-H: C=CC[C](C=C)OCC=CCN + [H] (hydrogen atom), 84.3
- C-H: C=C[CH]C(C=C)OCC=CCN + [H] (hydrogen atom), 87.8
- C-C: [CH]=CCOC(C=C)CC=C + [CH2]N, 93.6
- C-C: C=CC[CH]OCC=CCN + [CH]=C (vinyl radical), 96.8
- C-C: [CH2]OC(C=C)CC=C + [CH]=CCN, 97.2
- N-H: C=CCC(C=C)OCC=CC[NH] + [H] (hydrogen atom), 100.3
- C-C: [CH]=C (vinyl radical) + [CH2]C(C=C)OCC=CCN, 101.4
- C-H: C=CCC(C=C)OCC=[C]CN + [H] (hydrogen atom), 107.9
- C-H: C=[C]CC(C=C)OCC=CCN + [H] (hydrogen atom), 108.0
- C-H: C=CCC(C=C)OC[C]=CCN + [H] (hydrogen atom), 109.0
- C-H: C=[C]C(CC=C)OCC=CCN + [H] (hydrogen atom), 109.3
- C-H: [CH]=CC(CC=C)OCC=CCN + [H] (hydrogen atom), 111.2
- C-H: [CH]=CCC(C=C)OCC=CCN + [H] (hydrogen atom), 111.6

C=CCC(C=C)OCC=CF:

- C-C: [CH2]C=C (allyl radical) + C=C[CH]OCC=CF, 57.8
- C-O: C=CCC([O])C=C + [CH2]C=CF, 71.4
- C-O: C=C[CH]CC=C + [O]CC=CF, 73.6
- C-H: C=CCC(C=C)O[CH]C=CF + [H] (hydrogen atom), 81.5
- C-H: C=CC[C](C=C)OCC=CF + [H] (hydrogen atom), 84.0
- C-H: C=C[CH]C(C=C)OCC=CF + [H] (hydrogen atom), 86.6
- C-C: C=CC[CH]OCC=CF + [CH]=C (vinyl radical), 97.2
- C-C: [CH2]OC(C=C)CC=C + [CH]=CF, 100.6
- C-C: [CH]=C (vinyl radical) + [CH2]C(C=C)OCC=CF, 101.9
- C-H: C=[C]CC(C=C)OCC=CF + [H] (hydrogen atom), 107.9
- C-H: C=[C]C(CC=C)OCC=CF + [H] (hydrogen atom), 109.2
- C-H: [CH]=CCC(C=C)OCC=CF + [H] (hydrogen atom), 111.1
- C-H: [CH]=CC(CC=C)OCC=CF + [H] (hydrogen atom), 111.2
- C-H: C=CCC(C=C)OC[C]=CF + [H] (hydrogen atom), 112.4
- C-H: C=CCC(C=C)OCC=[C]F + [H] (hydrogen atom), 112.5
- C-F: [CH]=CCOC(C=C)CC=C + [F] (fluorine atom), 124.0

C=CCC(C=C)OCC=CN:

- C-C: [CH2]C=C (allyl radical) + C=C[CH]OCC=CN, 59.0
- C-O: C=CCC([O])C=C + [CH2]C=CN, 71.6
- C-O: C=C[CH]CC=C + NC=CC[O], 73.1
- C-H: C=CCC(C=C)O[CH]C=CN + [H] (hydrogen atom), 80.8
- C-H: C=CC[C](C=C)OCC=CN + [H] (hydrogen atom), 85.0
- C-H: C=C[CH]C(C=C)OCC=CN + [H] (hydrogen atom), 89.2
- N-H: C=CCC(C=C)OCC=C[NH] + [H] (hydrogen atom), 90.4
- C-C: C=CC[CH]OCC=CN + [CH]=C (vinyl radical), 97.4
- C-C: [CH2]OC(C=C)CC=C + [CH]=CN, 101.0
- C-C: [CH]=C (vinyl radical) + [CH2]C(C=C)OCC=CN, 102.0
- C-N: [CH]=CCOC(C=C)CC=C + [NH2] (amino radical), 104.8
- C-H: C=CCC(C=C)OCC=[C]N + [H] (hydrogen atom), 107.5
- C-H: C=[C]CC(C=C)OCC=CN + [H] (hydrogen atom), 107.9
- C-H: C=[C]C(CC=C)OCC=CN + [H] (hydrogen atom), 109.3
- C-H: [CH]=CC(CC=C)OCC=CN + [H] (hydrogen atom), 111.2
- C-H: [CH]=CCC(C=C)OCC=CN + [H] (hydrogen atom), 111.4
- C-H: C=CCC(C=C)OC[C]=CN + [H] (hydrogen atom), 112.7

C=CCC=CCOC(C=C)CC(=O)O:

- C-C: C=C[CH]OCC=CCC=C + [CH2]C(=O)O, 68.4
- C-O: [CH2]C=CCC=C + C=CC([O])CC(=O)O, 72.6
- C-O: C=CCC=CC[O] + C=C[CH]CC(=O)O, 72.9
- C-H: C=C[CH]C=CCOC(C=C)CC(=O)O + [H] (hydrogen atom), 78.4
- C-H: C=CCC=C[CH]OC(C=C)CC(=O)O + [H] (hydrogen atom), 81.4
- C-H: C=CCC=CCO[C](C=C)CC(=O)O + [H] (hydrogen atom), 83.9
- C-C: [CH]=C (vinyl radical) + [CH2]C=CCOC(C=C)CC(=O)O, 86.2
- C-C: [CH2]C=C (allyl radical) + [CH]=CCOC(C=C)CC(=O)O, 86.9
- C-C: [CH2]C(C=C)OCC=CCC=C + O=[C]O, 94.2
- C-H: C=CCC=CCOC([CH]C(=O)O)C=C + [H] (hydrogen atom), 96.2
- C-C: C=CCC=CCO[CH]CC(=O)O + [CH]=C (vinyl radical), 97.5
- C-C: [CH]=CCC=C + [CH2]OC(C=C)CC(=O)O, 98.6
- C-H: C=CC[C]=CCOC(C=C)CC(=O)O + [H] (hydrogen atom), 108.5
- C-H: C=[C]CC=CCOC(C=C)CC(=O)O + [H] (hydrogen atom), 108.7
- C-H: C=[C]C(CC(=O)O)OCC=CCC=C + [H] (hydrogen atom), 108.8
- C-H: C=CCC=[C]COC(C=C)CC(=O)O + [H] (hydrogen atom), 109.4
- C-O: C=CCC=CCOC(C=C)C[C]=O + [OH] (hydroxyl radical), 109.6
- O-H: C=CCC=CCOC(C=C)CC([O])=O + [H] (hydrogen atom), 109.6
- C-H: [CH]=CCC=CCOC(C=C)CC(=O)O + [H] (hydrogen atom), 111.2
- C-H: [CH]=CC(CC(=O)O)OCC=CCC=C + [H] (hydrogen atom), 111.7

C=CCC=CCOC(C=C)S(C)(=O)=O:

- C-S: C=C[CH]OCC=CCC=C + C[S](=O)=O, 54.3
- C-O: C=CCC=CC[O] + C=C[CH]S(C)(=O)=O, 74.6
- C-H: C=C[CH]C=CCOC(C=C)S(C)(=O)=O + [H] (hydrogen atom), 78.8
- C-H: C=CCC=C[CH]OC(C=C)S(C)(=O)=O + [H] (hydrogen atom), 83.4
- C-H: C=CCC=CCO[C](C=C)S(C)(=O)=O + [H] (hydrogen atom), 84.7
- C-C: [CH]=C (vinyl radical) + [CH2]C=CCOC(C=C)S(C)(=O)=O, 86.8
- C-C: [CH2]C=C (allyl radical) + [CH]=CCOC(C=C)S(C)(=O)=O, 87.4
- C-C: C=CCC=CCO[CH]S(C)(=O)=O + [CH]=C (vinyl radical), 99.5
- C-C: [CH]=CCC=C + [CH2]OC(C=C)S(C)(=O)=O, 100.9
- C-H: [CH2]S(=O)(=O)C(C=C)OCC=CCC=C + [H] (hydrogen atom), 104.7
- C-H: C=CC[C]=CCOC(C=C)S(C)(=O)=O + [H] (hydrogen atom), 108.4
- C-H: C=[C]CC=CCOC(C=C)S(C)(=O)=O + [H] (hydrogen atom), 108.5
- C-H: C=CCC=[C]COC(C=C)S(C)(=O)=O + [H] (hydrogen atom), 110.2
- C-H: C=[C]C(OCC=CCC=C)S(C)(=O)=O + [H] (hydrogen atom), 111.4
- C-H: [CH]=CCC=CCOC(C=C)S(C)(=O)=O + [H] (hydrogen atom), 111.7
- C-H: [CH]=CC(OCC=CCC=C)S(C)(=O)=O + [H] (hydrogen atom), 112.0

C=CCC=CCOC(C=C)c1ccco1:

- C-O: C=CCC=CC[O] + C=C[CH]c1ccco1, 61.4
- C-O: [CH2]C=CCC=C + C=CC([O])c1ccco1, 72.9
- C-H: C=C[CH]C=CCOC(C=C)c1ccco1 + [H] (hydrogen atom), 76.3
- C-H: C=CCC=CCO[C](C=C)c1ccco1 + [H] (hydrogen atom), 77.3
- C-H: C=CCC=C[CH]OC(C=C)c1ccco1 + [H] (hydrogen atom), 83.1
- C-C: C=CCC=CCO[CH]c1ccco1 + [CH]=C (vinyl radical), 85.1
- C-C: [CH]=C (vinyl radical) + [CH2]C=CCOC(C=C)c1ccco1, 86.0
- C-C: [CH2]C=C (allyl radical) + [CH]=CCOC(C=C)c1ccco1, 87.2
- C-C: C=C[CH]OCC=CCC=C + [c]1ccco1, 92.7
- C-C: [CH]=CCC=C + [CH2]OC(C=C)c1ccco1, 99.1
- C-H: C=[C]CC=CCOC(C=C)c1ccco1 + [H] (hydrogen atom), 108.0
- C-H: C=CC[C]=CCOC(C=C)c1ccco1 + [H] (hydrogen atom), 108.9
- C-H: C=CCC=[C]COC(C=C)c1ccco1 + [H] (hydrogen atom), 109.7
- C-H: C=[C]C(OCC=CCC=C)c1ccco1 + [H] (hydrogen atom), 110.3
- C-H: [CH]=CCC=CCOC(C=C)c1ccco1 + [H] (hydrogen atom), 110.8
- C-H: [CH]=CC(OCC=CCC=C)c1ccco1 + [H] (hydrogen atom), 111.3
- C-H: C=CCC=CCOC(C=C)c1cc[c]o1 + [H] (hydrogen atom), 119.6
- C-H: C=CCC=CCOC(C=C)c1[c]cco1 + [H] (hydrogen atom), 119.8
- C-H: C=CCC=CCOC(C=C)c1c[c]co1 + [H] (hydrogen atom), 119.8

C=CCOC(C#CC)C=C:

- C-O: C=CC[O] + C=C[CH]C#CC, 62.9
- C-O: [CH2]C=C (allyl radical) + C=CC([O])C#CC, 72.1
- C-H: C=CCO[C](C#CC)C=C + [H] (hydrogen atom), 73.7
- C-H: C=C[CH]OC(C#CC)C=C + [H] (hydrogen atom), 81.0
- C-C: C=CCO[CH]C#CC + [CH]=C (vinyl radical), 85.2
- C-H: [CH2]C#CC(C=C)OCC=C + [H] (hydrogen atom), 91.3
- C-C: [CH]=C (vinyl radical) + [CH2]OC(C#CC)C=C, 97.4
- C-C: C=C[CH]OCC=C + [C]#CC, 103.4
- C-H: C=[C]COC(C#CC)C=C + [H] (hydrogen atom), 109.0
- C-H: C=[C]C(C#CC)OCC=C + [H] (hydrogen atom), 110.2
- C-H: [CH]=CCOC(C#CC)C=C + [H] (hydrogen atom), 111.1
- C-H: [CH]=CC(C#CC)OCC=C + [H] (hydrogen atom), 112.0
- C-C: [C]#CC(C=C)OCC=C + [CH3] (methyl radical), 125.9

C=CCOC(C=C)B(O)O:

- C-O: [CH2]C=C (allyl radical) + C=CC([O])B(O)O, 67.8
- C-O: C=CC[O] + C=C[CH]B(O)O, 68.7
- C-H: C=CCO[C](C=C)B(O)O + [H] (hydrogen atom), 78.0
- C-H: C=C[CH]OC(C=C)B(O)O + [H] (hydrogen atom), 81.5
- C-B: C=C[CH]OCC=C + O[B]O, 84.8
- C-C: C=CCO[CH]B(O)O + [CH]=C (vinyl radical), 88.8
- C-C: [CH]=C (vinyl radical) + [CH2]OC(C=C)B(O)O, 97.2
- C-H: C=[C]C(OCC=C)B(O)O + [H] (hydrogen atom), 108.8
- C-H: C=[C]COC(C=C)B(O)O + [H] (hydrogen atom), 109.6
- C-H: [CH]=CCOC(C=C)B(O)O + [H] (hydrogen atom), 111.7
- C-H: [CH]=CC(OCC=C)B(O)O + [H] (hydrogen atom), 111.8
- O-H: C=CCOC(C=C)B([O])O + [H] (hydrogen atom), 115.4
- B-O: C=CCOC([B]O)C=C + [OH] (hydroxyl radical), 151.4